**Geometry and vibrations, computed (gas phase, Å, at the energy minimum)**

O=C(O)C[C@H]1N[C@@H]1[C@@H]1CO1, C6H9NO3

19
O=C(O)C[C@H]1N[C@@H]1[C@@H]1CO1 C6H9NO3
C 1.610 -1.947 -1.576
H 1.807 -2.924 -1.993
C 0.296 -1.649 -1.011
C -0.953 1.374 2.161
H -1.050 0.657 -1.302
N 0.807 0.690 -0.182
H 2.469 -1.392 -1.221
H -1.527 2.420 0.418
C 0.125 -0.595 0.028
C -0.664 0.611 -0.291
H -2.488 0.991 0.764
O -1.693 1.314 3.104
O 0.651 -1.165 -2.306
O 0.370 1.500 2.316
H 1.210 0.705 -1.114
H 0.147 -0.945 1.053
H 0.808 1.412 1.439
H -0.456 -2.430 -1.016
C -1.471 1.373 0.729

Frequencies (harmonic, cm-1): 62, 81, 106, 157, 210, 241, 338, 382, 449, 533, 582, 629, 736, 762, 814, 843, 886, 896, 906, 946, 977, 1023, 1072, 1095, 1113, 1132, 1164, 1174, 1181, 1213, 1244, 1274, 1288, 1296, 1352, 1376, 1438, 1471, 1478, 1503, 1536, 1828, 3049, 3120, 3126, 3144, 3154, 3158, 3220, 3366, 3504
Zero-point energy: 96.7 kcal/mol
Entropy at 298.15 K (vibrations below 60 cm^-1 counted as 60): 398.7 J/(mol K)
Rotational constants (GHz): 3.859, 0.666, 0.645

O=C(O)C[C@H]1N[C@H]1CCl, C5H8ClNO2

17
O=C(O)C[C@H]1N[C@H]1CCl C5H8ClNO2
H -0.698 0.871 -2.864
O -0.444 -1.883 1.737
H 1.460 -3.090 1.453
H 1.370 0.460 1.685
C 0.585 -1.452 1.290
C -0.313 0.394 -1.968
N -0.354 2.002 -0.057
C -1.019 0.881 -0.743
H -1.192 0.605 1.406
O 1.691 -2.206 1.141
C 0.827 -0.027 0.872
C -0.462 0.698 0.613
H 0.754 0.575 -1.901
H -1.043 2.646 0.311
H 1.489 -0.011 0.010
Cl -0.553 -1.367 -2.170
H -2.099 0.901 -0.816

Frequencies (harmonic, cm-1): 36, 44, 65, 138, 211, 289, 339, 416, 422, 518, 542, 637, 664, 759, 800, 856, 900, 928, 966, 990, 1015, 1043, 1138, 1149, 1164, 1190, 1256, 1270, 1278, 1292, 1309, 1399, 1438, 1468, 1498, 1513, 1819, 3057, 3104, 3133, 3155, 3170, 3176, 3531, 3771
Zero-point energy: 84.1 kcal/mol
Entropy at 298.15 K (vibrations below 60 cm^-1 counted as 60): 405.6 J/(mol K)
Rotational constants (GHz): 1.632, 1.089, 0.767

O=C(O)C[C@H]1N[C@H]1Cl, C4H6ClNO2

14
O=C(O)C[C@H]1N[C@H]1Cl C4H6ClNO2
H -0.717 1.999 1.337
H 1.183 -0.076 -0.863
Cl -0.034 2.141 -2.122
C 0.303 -0.583 -0.474
N -0.166 1.652 0.562
O 0.168 -1.603 1.707
H -1.900 2.147 -0.676
C -0.916 1.703 -0.669
C -0.715 0.406 0.000
H 1.971 -2.819 1.054
O 1.787 -2.245 0.300
C 0.716 -1.504 0.641
H -1.584 -0.019 0.485
H -0.096 -1.199 -1.283

Frequencies (harmonic, cm-1): 44, 61, 109, 194, 326, 405, 470, 494, 523, 642, 661, 701, 840, 890, 914, 931, 982, 1053, 1118, 1156, 1182, 1212, 1262, 1272, 1307, 1353, 1405, 1454, 1492, 1817, 3060, 3129, 3165, 3194, 3536, 3772
Zero-point energy: 65.9 kcal/mol
Entropy at 298.15 K (vibrations below 60 cm^-1 counted as 60): 379.2 J/(mol K)
Rotational constants (GHz): 3.911, 0.858, 0.745

O=C(O)C[C@H]1N[C@H]1OC(F)(F)F, C5H6F3NO3

18
O=C(O)C[C@H]1N[C@H]1OC(F)(F)F C5H6F3NO3
F 2.002 3.101 -0.815
C 1.844 2.312 0.255
O 1.385 1.093 -0.084
C 0.112 1.090 -0.685
N -1.002 0.914 0.213
H 0.508 -1.137 0.855
C -0.618 -0.182 -0.697
O -0.739 -3.333 1.156
F 1.034 2.957 1.090
O -2.338 -2.223 0.047
H 0.034 1.773 -1.519
C -1.187 -2.330 0.378
H -1.821 1.413 -0.112
H 0.594 -1.955 -0.693
C -0.071 -1.404 -0.025
H -1.506 -3.886 1.355
F 3.019 2.160 0.835
H -1.252 -0.365 -1.554

Frequencies (harmonic, cm-1): 26, 41, 56, 80, 105, 177, 192, 328, 382, 435, 476, 500, 518, 541, 613, 641, 655, 662, 702, 839, 864, 898, 923, 934, 977, 1057, 1067, 1151, 1158, 1189, 1205, 1237, 1269, 1271, 1290, 1307, 1315, 1398, 1434, 1456, 1513, 1818, 3064, 3131, 3171, 3184, 3542, 3770
Zero-point energy: 78.0 kcal/mol
Entropy at 298.15 K (vibrations below 60 cm^-1 counted as 60): 447.3 J/(mol K)
Rotational constants (GHz): 2.329, 0.399, 0.374

O=C(O)C[C@H]1N[C@@H]1OC(F)(F)F, C5H6F3NO3

18
O=C(O)C[C@H]1N[C@@H]1OC(F)(F)F C5H6F3NO3
N -0.919 -1.433 0.678
O 1.787 -1.635 -0.452
C -0.922 1.866 1.968
H 0.719 -0.114 1.226
O 2.161 -0.718 -2.455
H -0.160 -2.092 0.542
H 0.113 0.584 -1.986
O -1.122 0.542 1.971
C -0.341 -0.170 1.030
H -0.476 -1.018 -2.334
H -1.834 0.063 -0.524
C -0.858 -0.362 -0.334
F -1.668 2.402 2.914
C 0.011 -0.416 -1.563
C 1.390 -0.989 -1.390
F -1.251 2.436 0.802
H 3.015 -1.141 -2.294
F 0.355 2.193 2.201

Frequencies (harmonic, cm-1): 21, 31, 57, 85, 143, 187, 267, 295, 325, 423, 446, 477, 522, 551, 618, 640, 667, 690, 720, 802, 841, 893, 938, 974, 1020, 1055, 1113, 1149, 1163, 1188, 1204, 1252, 1260, 1279, 1312, 1320, 1340, 1381, 1441, 1465, 1493, 1807, 3048, 3098, 3167, 3202, 3527, 3764
Zero-point energy: 78.1 kcal/mol
Entropy at 298.15 K (vibrations below 60 cm^-1 counted as 60): 442.8 J/(mol K)
Rotational constants (GHz): 1.965, 0.467, 0.446

O=C(O)C[C@H]1N[C@H]1[SiH3], C4H9NO2Si

17
O=C(O)C[C@H]1N[C@H]1[SiH3] C4H9NO2Si
C 0.014 -0.484 -1.546
H 0.415 -0.278 -2.534
H -0.640 1.620 0.625
C 0.669 0.304 -0.466
H 1.444 0.987 -0.786
H -2.649 -0.146 -2.104
O 0.308 1.137 3.082
H -1.793 -2.378 -2.312
C -0.044 0.719 0.786
H 0.995 1.346 3.728
H 1.867 -1.251 -1.026
N 0.965 -1.120 -0.585
O 2.119 1.158 1.765
H -2.150 -1.430 -0.131
H -0.723 -0.061 1.125
C 0.931 1.017 1.893
Si -1.728 -1.140 -1.512

Frequencies (harmonic, cm-1): 42, 61, 86, 128, 175, 230, 363, 401, 469, 523, 579, 631, 661, 682, 732, 831, 875, 908, 941, 947, 963, 972, 990, 1028, 1102, 1155, 1164, 1216, 1258, 1282, 1309, 1366, 1401, 1456, 1485, 1818, 2245, 2258, 2271, 3054, 3112, 3123, 3164, 3521, 3769
Zero-point energy: 81.1 kcal/mol
Entropy at 298.15 K (vibrations below 60 cm^-1 counted as 60): 403.6 J/(mol K)
Rotational constants (GHz): 3.771, 0.833, 0.729